Computed bond strengths (gas phase, 298.15 K, some bonds left out, ±2 kJ/mol)

**CC(=O)NC=CC(=O)O**

bond	radicals formed	bond dissociation enthalpy (kJ/mol)
C-N	CC([NH])=O + [CH]=CC(=O)O	496
C-H	CC(=O)NC=[C]C(=O)O + [H]	487
C-H	CC(=O)N[C]=CC(=O)O + [H]	476
C-C	[CH]=CNC(C)=O + O=[C]O	472
O-H	CC(=O)NC=CC([O])=O + [H]	467
C-O	CC(=O)NC=C[C]=O + [OH]	465
N-H	CC(=O)[N]C=CC(=O)O + [H]	429
C-H	[CH2]C(=O)NC=CC(=O)O + [H]	409
C-C	[CH3] + O=[C]NC=CC(=O)O	381
C-N	C[C]=O + [NH]C=CC(=O)O	369

**CC(=O)NC=CCF**

bond	radicals formed	bond dissociation enthalpy (kJ/mol)
C-H	CC(=O)NC=[C]CF + [H]	467
C-N	CC([NH])=O + [CH]=CCF	466
C-H	CC(=O)N[C]=CCF + [H]	462
C-C	[CH]=CNC(C)=O + [CH2]F	435
C-H	[CH2]C(=O)NC=CCF + [H]	418
C-F	[CH2]C=CNC(C)=O + [F]	400
N-H	CC(=O)[N]C=CCF + [H]	398
C-C	[CH3] + O=[C]NC=CCF	374
C-N	C[C]=O + [NH]C=CCF	345
C-H	CC(=O)NC=C[CH]F + [H]	344

**CC(=O)NC=CCN**

bond	radicals formed	bond dissociation enthalpy (kJ/mol)
C-N	CC([NH])=O + [CH]=CCN	472
C-H	CC(=O)NC=[C]CN + [H]	470
C-H	CC(=O)N[C]=CCN + [H]	465
N-H	CC(=O)NC=CC[NH] + [H]	418
C-H	[CH2]C(=O)NC=CCN + [H]	409
C-C	[CH]=CNC(C)=O + [CH2]N	407
N-H	CC(=O)[N]C=CCN + [H]	403
C-C	[CH3] + NCC=CN[C]=O	372
C-N	C[C]=O + [NH]C=CCN	353
C-H	CC(=O)NC=C[CH]N + [H]	332
C-N	[CH2]C=CNC(C)=O + [NH2]	298

**CC(=O)NC=CS**

bond	radicals formed	bond dissociation enthalpy (kJ/mol)
C-N	CC([NH])=O + [CH]=CS	467
C-H	CC(=O)N[C]=CS + [H]	462
C-H	CC(=O)NC=[C]S + [H]	448
C-H	[CH2]C(=O)NC=CS + [H]	409
C-C	[CH3] + O=[C]NC=CS	376
C-S	[CH]=CNC(C)=O + [SH]	374
N-H	CC(=O)[N]C=CS + [H]	368
C-N	C[C]=O + [NH]C=CS	318

**CC(=O)OC=CC1CC1**

bond	radicals formed	bond dissociation enthalpy (kJ/mol)
C-H	CC(=O)O[C]=CC1CC1 + [H]	476
C-C	[CH]=COC(C)=O + [CH]1CC1	475
C-H	CC(=O)OC=[C]C1CC1 + [H]	461
C-H	CC(=O)OC=CC1[CH]C1 + [H]	458
C-O	CC([O])=O + [CH]=CC1CC1	421
C-H	[CH2]C(=O)OC=CC1CC1 + [H]	416
C-H	CC(=O)OC=C[C]1CC1 + [H]	400
C-C	[CH3] + O=[C]OC=CC1CC1	398
C-O	C[C]=O + [O]C=CC1CC1	297

**CC(=O)OC=CN(C)C**

bond	radicals formed	bond dissociation enthalpy (kJ/mol)
C-H	CC(=O)O[C]=CN(C)C + [H]	473
C-H	CC(=O)OC=[C]N(C)C + [H]	443
C-O	CC([O])=O + [CH]=CN(C)C	412
C-H	[CH2]C(=O)OC=CN(C)C + [H]	410
C-N	[CH]=COC(C)=O + C[N]C	399
C-C	[CH3] + CN(C)C=CO[C]=O	395
C-H	[CH2]N(C)C=COC(C)=O + [H]	382
C-N	C[N]C=COC(C)=O + [CH3]	272
C-O	C[C]=O + CN(C)C=C[O]	257

**CC(=O)OC=C[N+](=O)[O-]**

bond	radicals formed	bond dissociation enthalpy (kJ/mol)
C-H	CC(=O)OC=[C][N+](=O)[O-] + [H]	497
C-H	CC(=O)O[C]=C[N+](=O)[O-] + [H]	474
C-O	CC([O])=O + [CH]=C[N+](=O)[O-]	423
C-H	[CH2]C(=O)OC=C[N+](=O)[O-] + [H]	412
C-C	[CH3] + O=[C]OC=C[N+](=O)[O-]	405
C-O	C[C]=O + [O]C=C[N+](=O)[O-]	328
C-N	[CH]=COC(C)=O + O=[N+][O-]	301

**CC(C)(C)C=CB(O)O**

bond	radicals formed	bond dissociation enthalpy (kJ/mol)
B-O	CC(C)(C)C=C[B]O + [OH]	624
C-B	[CH]=CC(C)(C)C + O[B]O	485
O-H	CC(C)(C)C=CB([O])O + [H]	480
C-H	CC(C)(C)[C]=CB(O)O + [H]	440
C-H	CC(C)(C)C=[C]B(O)O + [H]	433
C-H	[CH2]C(C)(C)C=CB(O)O + [H]	428
C-C	C[C](C)C + [CH]=CB(O)O	402
C-C	[CH3] + C[C](C)C=CB(O)O	298